## Reaction enthalpies from bond strengths, calculated (gas phase, 298.15 K, bond dissociation enthalpies in kJ/mol, from a machine-learned potential, ±2 kJ/mol)

CCCC=CN(C)C + hydrogen fluoride, F -> CCCF + C=CN(C)C: ΔH 47.3 kJ/mol
  broken: C-C in CCCC=CN(C)C 422.1, F-H in hydrogen fluoride, F 570.3
  formed: C-F in CCCF 474.0, C-H in C=CN(C)C 471.1